Computed isomers (gas phase, 298.15 K):

C6H12BNO2 (±0.2 kcal/mol)

isomer	ΔH relative to the lowest isomer listed (kcal/mol)
NC/C(=C/B(O)O)C1CC1	4.0
NC/C(=C\B(O)O)C1CC1	0.0

C6H15NOS (±0.19 kcal/mol)

isomer	ΔH relative to the lowest isomer listed (kcal/mol)
CCC[C@H](CN)[S@@](C)=O	0.6
CCC[C@H](CN)[S@](C)=O	0.0

C14H17FN4 (±0.3 kcal/mol)

isomer	ΔH relative to the lowest isomer listed (kcal/mol)
C=C[C@H]1[C@](N)(C#Cc2ccccn2)CN[C@@]1(F)CN	2.0
C=C[C@@H]1[C@](F)(CN)NC[C@]1(N)C#Cc1ccccn1	1.0
C=C[C@H]1[C@@](N)(C#Cc2ccccn2)CN[C@]1(F)CN	0.7
C=C[C@H]1[C@](F)(CN)NC[C@]1(N)C#Cc1ccccn1	0.0

C10H19NOS2 (±0.2 kcal/mol)

isomer	ΔH relative to the lowest isomer listed (kcal/mol)
CC(C)(C)[C@H]1OCC[C@H]2S[C@@H](S)N[C@@H]21	3.4
CC(C)(C)[C@H]1OCC[C@@H]2S[C@H](S)N[C@H]12	2.8
CC(C)(C)[C@H]1OCC[C@H]2S[C@H](S)N[C@@H]21	2.2
CC(C)(C)[C@H]1OCC[C@H]2S[C@@H](S)N[C@H]21	0.0

C15H20O2 (±0.3 kcal/mol)

isomer	ΔH relative to the lowest isomer listed (kcal/mol)
C=C[C@@H](C[C@@H](C=C)OC)c1ccc(OC)cc1	1.5
C=C[C@H](C[C@@H](C=C)c1ccc(OC)cc1)OC	0.0

C9H11NO2 (±0.2 kcal/mol)

isomer	ΔH relative to the lowest isomer listed (kcal/mol)
Nc1ccc(CO/C=C/O)cc1	4.5
Nc1ccc(CO/C=C\O)cc1	0.0

C7H7NO4 (±0.5 kcal/mol)

isomer	ΔH relative to the lowest isomer listed (kcal/mol)
COc1ccc(O[N+](=O)[O-])cc1	119.2
CC(=O)Cc1ccc([N+](=O)[O-])o1	98.7
CC(=O)Oc1cocc1C(N)=O	17.3
CC(=O)Nc1ccc(C(=O)O)o1	7.1
CC(=O)Nc1cocc1C(=O)O	4.8
CC(=O)Oc1ccc(C(=O)O)[nH]1	0.0

C18H23N3O3 (±0.3 kcal/mol)

isomer	ΔH relative to the lowest isomer listed (kcal/mol)
CC(=O)[C@H](OCN(C)[C@H]1[C@H]2CCC[C@H]21)c1noc2cncc(C)c12	4.1
CC(=O)[C@H](OCN(C)[C@@H]1[C@H]2CCC[C@H]21)c1noc2cncc(C)c12	0.0